# Conformers, calculated (isolated molecules, atoms numbered as in the SMILES, hydrogens last, ±0.004 eV)

## O[C@H]1NC[C@H]2CCC[C@@H]21

conformer: shape | energy above the lowest (eV)
1: H10-O1-C2-N3 -35° | 0.000
2: H10-O1-C2-N3 83° | 0.085
3: H10-O1-C2-N3 -71° | 0.091
4: H10-O1-C2-N3 171° | 0.148

## O[C@H]1NC[C@@H]2CCC[C@H]21

1: H10-O1-C2-N3 20° | 0.000
2: H10-O1-C2-N3 -63° | 0.083
3: H10-O1-C2-N3 87° | 0.090
4: H10-O1-C2-N3 178° | 0.137

## O[C@H]1NC[C@@H]2CCC[C@@H]21

1: H10-O1-C2-N3 70° | 0.000
2: H10-O1-C2-N3 -69° | 0.010
3: H10-O1-C2-N3 44° | 0.027
4: H10-O1-C2-N3 63° | 0.075
5: H10-O1-C2-N3 -165° | 0.163

## CC(=O)O[C@H]1C[C@H]1[S@](C)=O

1: C1-C2-O4-C5 171°; C2-O4-C5-C6 -146°; C6-C7-S8-C9 167° | 0.000
2: C1-C2-O4-C5 167°; C2-O4-C5-C6 -166°; C6-C7-S8-C9 -112° | 0.001
3: C1-C2-O4-C5 -174°; C2-O4-C5-C6 75°; C6-C7-S8-C9 135° | 0.027
4: C1-C2-O4-C5 -179°; C2-O4-C5-C6 91°; C6-C7-S8-C9 -91° | 0.033

## CC(=O)O[C@H]1C[C@H]1[S@@](C)=O

1: C1-C2-O4-C5 178°; C2-O4-C5-C6 -148°; C6-C7-S8-C9 177° | 0.000
2: C1-C2-O4-C5 177°; C2-O4-C5-C6 -155°; C6-C7-S8-C9 -105° | 0.033
3: C1-C2-O4-C5 -173°; C2-O4-C5-C6 76°; C6-C7-S8-C9 -100° | 0.051
4: C1-C2-O4-C5 -178°; C2-O4-C5-C6 90°; C6-C7-S8-C9 150° | 0.058

## CC(=O)O[C@H]1C[C@@H]1[S@](C)=O

1: C1-C2-O4-C5 180°; C2-O4-C5-C6 -156°; C6-C7-S8-C9 -161° | 0.000
2: C1-C2-O4-C5 -178°; C2-O4-C5-C6 -155°; C6-C7-S8-C9 -161° | 0.002
3: C1-C2-O4-C5 -178°; C2-O4-C5-C6 -153°; C6-C7-S8-C9 81° | 0.007
4: C1-C2-O4-C5 -180°; C2-O4-C5-C6 -156°; C6-C7-S8-C9 80° | 0.008
5: C1-C2-O4-C5 -180°; C2-O4-C5-C6 94°; C6-C7-S8-C9 80° | 0.027